Relaxed molecules, calculated positions (Å). Atoms in the order of the SMILES, hydrogens last

atom x y z
C1 -0.883 0.902 -3.159
P2 0.641 0.372 -2.281
C3 1.383 2.027 -1.982
C4 -0.063 0.057 -0.611
C5 -0.905 -1.216 -0.527
C6 -1.039 -1.442 0.980
C7 0.328 -1.000 1.569
C8 0.096 -0.167 2.812
N9 0.089 -0.859 3.983
O10 -0.127 1.029 2.770
C11 1.015 -0.186 0.452
H12 -1.428 1.666 -2.601
H13 -0.615 1.304 -4.137
H14 -1.535 0.045 -3.320
H15 1.685 2.461 -2.935
H16 0.681 2.703 -1.491
H17 2.273 1.929 -1.362
H18 -0.677 0.912 -0.304
H19 -0.359 -2.044 -0.988
H20 -1.871 -1.131 -1.024
H21 -1.826 -0.796 1.372
H22 -1.289 -2.469 1.241
H23 0.926 -1.875 1.826
H24 -0.087 -0.357 4.834
H25 0.329 -1.830 4.023
H26 1.431 0.743 0.836
H27 1.827 -0.776 0.019

Bonds of each atom but hydrogen, with their lengths:
C1: P2 1.837, H12 1.092, H13 1.091, H14 1.089
P2: C1 1.837, C3 1.838, C4 1.839
C3: P2 1.838, H15 1.090, H16 1.091, H17 1.089
C4: P2 1.839, C5 1.529, C11 1.533, H18 1.096
C5: C4 1.529, C6 1.530, H19 1.094, H20 1.090
C6: C5 1.530, C7 1.553, H21 1.091, H22 1.089
C7: C6 1.553, C8 1.514, C11 1.543, H23 1.091
C8: C7 1.514, N9 1.360, O10 1.217
N9: C8 1.360, H24 1.004, H25 1.001
O10: C8 1.217
C11: C4 1.533, C7 1.543, H26 1.088, H27 1.093

Double bond: C8=O10

SMILES: CP(C)[C@H]1CC[C@H](C(N)=O)C1


atom x y z
N1 0.389 -0.607 1.465
C2 1.007 0.196 0.397
C3 -0.064 0.870 -0.448
C4 -0.946 -0.121 -1.187
O5 -1.638 -0.974 -0.374
F6 -0.108 -0.851 -2.039
H7 0.017 -0.005 2.188
H8 1.077 -1.204 1.904
H9 1.581 -0.479 -0.234
H10 1.695 0.953 0.783
H11 -0.703 1.498 0.178
H12 0.415 1.517 -1.182
H13 -1.662 0.377 -1.839
H14 -1.061 -1.170 0.388

Bonds of each atom but hydrogen, with their lengths:
N1: C2 1.472, H7 1.012, H8 1.011
C2: N1 1.472, C3 1.522, H9 1.088, H10 1.093
C3: C2 1.522, C4 1.519, H11 1.093, H12 1.089
C4: C3 1.519, O5 1.367, F6 1.400, H13 1.089
O5: C4 1.367, H14 0.976
F6: C4 1.400

SMILES: NCC[C@H](O)F


atom x y z
O1 2.029 0.362 -0.369
C2 0.710 -0.145 -0.358
O3 0.539 -1.080 -1.391
C4 -0.199 1.070 -0.545
C5 0.007 1.760 -1.867
C6 -1.102 2.597 -2.428
C7 -0.759 1.288 -3.082
C8 0.406 -0.853 0.947
C9 -0.381 -2.000 0.984
C10 -0.688 -2.610 2.195
C11 -0.206 -2.057 3.373
Cl12 -0.590 -2.806 4.887
C13 0.583 -0.913 3.359
C14 0.885 -0.318 2.142
H15 2.619 -0.393 -0.293
H16 0.547 -0.582 -2.214
H17 -1.234 0.731 -0.460
H18 -0.008 1.759 0.278
H19 1.011 2.115 -2.046
H20 -2.021 2.644 -1.862
H21 -0.839 3.505 -2.948
H22 -1.456 0.472 -2.948
H23 -0.271 1.318 -4.043
H24 -0.745 -2.423 0.060
H25 -1.292 -3.503 2.229
H26 0.952 -0.503 4.287
H27 1.506 0.567 2.116

Bonds of each atom but hydrogen, with their lengths:
O1: C2 1.413, H15 0.961
C2: O1 1.413, O3 1.404, C4 1.529, C8 1.515
O3: C2 1.404, H16 0.962
C4: C2 1.529, C5 1.505, H17 1.092, H18 1.090
C5: C4 1.505, C6 1.498, C7 1.512, H19 1.080
C6: C5 1.498, C7 1.503, H20 1.080, H21 1.079
C7: C5 1.512, C6 1.503, H22 1.081, H23 1.078
C8: C2 1.515, C9 1.392, C14 1.394
C9: C8 1.392, C10 1.390, H24 1.079
C10: C9 1.390, C11 1.388, H25 1.079
C11: C10 1.388, Cl12 1.732, C13 1.390
Cl12: C11 1.732
C13: C11 1.390, C14 1.388, H26 1.080
C14: C8 1.394, C13 1.388, H27 1.081

Aromatic bonds: C8:C9, C8:C14, C9:C10, C10:C11, C11:C13, C13:C14

SMILES: OC(O)(CC1CC1)c1ccc(Cl)cc1